## Computed reaction energies (gas phase, 298.15 K, ±0.03 eV)

reaction: type, reaction enthalpy (eV)
COc1cnc(-c2ccccc2)nc1 + ClCl → ClCOc1cnc(-c2ccccc2)nc1 + Cl: chlorination of a saturated carbon, -1.274
COc1cnc(-c2ccccc2)nc1 + O[N+](=O)[O-] → COc1cnc(-c2ccc([N+](=O)[O-])cc2)nc1 + O: nitration of the aromatic ring with nitric acid, -1.346
COc1cnc(-c2ccccc2)nc1 + ClCl → COc1cnc(-c2ccccc2)nc1Cl + Cl: chlorination of the aromatic ring, -1.298
COc1cnc(-c2ccccc2)nc1 + O[N+](=O)[O-] → COc1cnc(-c2ccccc2[N+](=O)[O-])nc1 + O: nitration of the aromatic ring with nitric acid, -1.086
NC(=O)c1ncccc1F + O[N+](=O)[O-] → NC(=O)c1nccc([N+](=O)[O-])c1F + O: nitration of the aromatic ring with nitric acid, -0.863
NC(=O)c1ncccc1F + C → Cc1ncccc1F + NC=O: exchange of groups with methane, 0.229
NC(=O)c1ncccc1F + ClCl → NC(=O)c1nc(Cl)ccc1F + Cl: chlorination of the aromatic ring, -1.279
NC(=O)c1ncccc1F + O[N+](=O)[O-] → NC(=O)c1ncc([N+](=O)[O-])cc1F + O: nitration of the aromatic ring with nitric acid, -1.120